# Reaction thermochemistry (calculated, isolated molecules, 298.15 K, ±0.02 eV)

{"reaction": "Nc1cc(C2CC2)[nH]n1 + [H][H] (hydrogen) -> CCCc1cc(N)n[nH]1", "type": "opening of the three-membered ring with hydrogen", "delta_h_ev": -1.573, "delta_g_ev": -1.233, "log10_k": 20.8}